Calculated positions (Å), relaxed molecules. Atoms in the order of the SMILES, hydrogens last

## O[C@@H](/C=C\OC(F)(F)F)C1CC1

atom x y z
O1 -0.776 -2.423 -0.887
C2 -0.367 -1.168 -0.355
C3 -0.865 -0.132 -1.312
C4 -0.236 0.994 -1.613
O5 1.001 1.271 -1.037
C6 1.541 2.459 -1.364
F7 1.747 2.580 -2.676
F8 2.699 2.562 -0.743
F9 0.767 3.482 -0.996
C10 -0.912 -0.959 1.032
C11 -0.179 -1.592 2.185
C12 -0.143 -0.100 1.988
H13 -0.619 -3.084 -0.209
H14 0.726 -1.118 -0.304
H15 -1.822 -0.315 -1.781
H16 -0.611 1.738 -2.295
H17 -1.991 -0.928 1.093
H18 0.725 -2.140 1.963
H19 -0.761 -1.983 3.004
H20 0.779 0.335 1.632
H21 -0.702 0.515 2.676

Bonds of each atom but hydrogen, with their lengths:
O1: C2 1.423, H13 0.960
C2: O1 1.423, C3 1.496, C10 1.505, H14 1.095
C3: C2 1.496, C4 1.324, H15 1.081
C4: C3 1.324, O5 1.392, H16 1.077
O5: C4 1.392, C6 1.345
C6: O5 1.345, F7 1.334, F8 1.318, F9 1.335
F7: C6 1.334
F8: C6 1.318
F9: C6 1.335
C10: C2 1.505, C11 1.506, C12 1.498, H17 1.081
C11: C10 1.506, C12 1.505, H18 1.080, H19 1.078
C12: C10 1.498, C11 1.505, H20 1.080, H21 1.079

Double bond: C3=C4

Angles: O1–C2–C3 106°, O1–C2–C10 111°, C3–C2–C10 112°, C2–C3–C4 125°, C3–C4–O5 120°, C4–O5–C6 116°, O5–C6–F7 112°, O5–C6–F8 108°, O5–C6–F9 112°, F7–C6–F8 109°, F7–C6–F9 107°, F8–C6–F9 109°, C2–C10–C11 118°, C2–C10–C12 119°, C11–C10–C12 60°, C10–C11–C12 60°, C10–C12–C11 60°

## COC(=O)CC[C@@H](Cl)c1ccco1

atom x y z
C1 0.379 -3.127 -3.222
O2 0.546 -1.711 -3.086
C3 0.075 -1.203 -1.938
O4 -0.449 -1.873 -1.082
C5 0.282 0.287 -1.878
C6 -0.218 0.904 -0.585
C7 0.560 0.476 0.651
Cl8 2.295 0.983 0.481
C9 -0.001 1.029 1.900
C10 -0.327 0.454 3.085
C11 -0.850 1.502 3.908
C12 -0.797 2.627 3.156
O13 -0.285 2.360 1.925
H14 0.906 -3.646 -2.426
H15 0.802 -3.378 -4.187
H16 -0.674 -3.388 -3.182
H17 1.342 0.489 -2.029
H18 -0.236 0.722 -2.734
H19 -1.258 0.617 -0.418
H20 -0.182 1.990 -0.659
H21 0.584 -0.606 0.734
H22 -0.208 -0.585 3.336
H23 -1.213 1.426 4.917
H24 -1.074 3.649 3.336

Bonds of each atom but hydrogen, with their lengths:
C1: O2 1.432, H14 1.087, H15 1.083, H16 1.086
O2: C1 1.432, C3 1.341
C3: O2 1.341, O4 1.207, C5 1.506
O4: C3 1.207
C5: C3 1.506, C6 1.517, H17 1.090, H18 1.091
C6: C5 1.517, C7 1.522, H19 1.092, H20 1.089
C7: C6 1.522, Cl8 1.816, C9 1.477, H21 1.085
Cl8: C7 1.816
C9: C7 1.477, C10 1.357, O13 1.361
C10: C9 1.357, C11 1.431, H22 1.075
C11: C10 1.431, C12 1.354, H23 1.075
C12: C11 1.354, O13 1.360, H24 1.074
O13: C9 1.361, C12 1.360

Double bond: C3=O4
Aromatic bonds: C9:C10, C9:O13, C10:C11, C11:C12, C12:O13

Angles: C1–O2–C3 115°, O2–C3–O4 123°, O2–C3–C5 111°, O4–C3–C5 126°, C3–C5–C6 113°, C5–C6–C7 114°, C6–C7–Cl8 110°, C6–C7–C9 113°, Cl8–C7–C9 110°, C7–C9–C10 132°, C7–C9–O13 117°, C10–C9–O13 110°, C9–C10–C11 106°, C10–C11–C12 106°, C11–C12–O13 111°, C9–O13–C12 107°